## Conformers of O=Cc1cscc1S, computed (isolated molecules, atoms numbered as in the SMILES, hydrogens last, machine-learned potential, ±0.1 kcal/mol)

conformer: shape | energy above the lowest (kcal/mol)
1: O1-C2-C3-C4 179°; C6-C7-S8-H12 -179° | 0.00
2: O1-C2-C3-C4 -180°; C6-C7-S8-H12 1° | 1.55
3: O1-C2-C3-C4 4°; C6-C7-S8-H12 -113° | 2.31
4: O1-C2-C3-C4 0°; C6-C7-S8-H12 1° | 2.86